## Calculated conformers (isolated molecules, atoms numbered as in the SMILES, hydrogens last, machine-learned potential, ±0.4 kJ/mol)

### NN[C@H]1C[C@H](C(F)(F)F)C[C@H](F)[C@H]1[N+](=O)[O-]

conformer: shape | energy above the lowest (kJ/mol)
1: H17-N1-N2-C3 -152°; N1-N2-C3-C4 73°; C4-C5-C6-F7 178°; C11-C13-N14-O15 -137°; N2 on C3 axial; C6 on C5 equatorial; F12 on C11 equatorial; N14 on C13 equatorial; hydrogen bond N2-H···O16 2.18 Å | 0.00
2: H17-N1-N2-C3 -86°; N1-N2-C3-C4 74°; C4-C5-C6-F7 179°; C11-C13-N14-O15 -140°; N2 on C3 axial; C6 on C5 equatorial; F12 on C11 equatorial; N14 on C13 equatorial; hydrogen bond N2-H···O16 2.22 Å | 4.03
3: H17-N1-N2-C3 -94°; N1-N2-C3-C4 159°; C4-C5-C6-F7 -60°; C11-C13-N14-O15 -157°; N2 on C3 axial; C6 on C5 equatorial; F12 on C11 equatorial; N14 on C13 equatorial | 10.05

### NN[C@H]1C[C@H](C(F)(F)F)C[C@H](F)[C@@H]1[N+](=O)[O-]

1: H17-N1-N2-C3 -101°; N1-N2-C3-C4 -73°; C4-C5-C6-F7 -176°; C11-C13-N14-O15 -113°; N2 on C3 equatorial; C6 on C5 axial; F12 on C11 axial; N14 on C13 equatorial | 0.00
2: H17-N1-N2-C3 161°; N1-N2-C3-C4 -176°; C4-C5-C6-F7 61°; C11-C13-N14-O15 -109° | 3.03
3: H17-N1-N2-C3 88°; N1-N2-C3-C4 69°; C4-C5-C6-F7 61°; C11-C13-N14-O15 -153° | 3.81
4: H17-N1-N2-C3 -151°; N1-N2-C3-C4 -50°; C4-C5-C6-F7 -179°; C11-C13-N14-O15 -102° | 6.90
5: H17-N1-N2-C3 161°; N1-N2-C3-C4 172°; C4-C5-C6-F7 56°; C11-C13-N14-O15 -113° | 9.88

### NN[C@H]1C[C@H](C(F)(F)F)C[C@@H](F)[C@H]1[N+](=O)[O-]

1: H17-N1-N2-C3 -154°; N1-N2-C3-C4 76°; C4-C5-C6-F7 178°; C11-C13-N14-O15 132°; N2 on C3 axial; C6 on C5 equatorial; F12 on C11 axial; N14 on C13 equatorial; hydrogen bond N2-H···O15 2.25 Å | 0.00
2: H17-N1-N2-C3 -85°; N1-N2-C3-C4 77°; C4-C5-C6-F7 59°; C11-C13-N14-O15 -49°; N2 on C3 axial; C6 on C5 equatorial; F12 on C11 axial; N14 on C13 equatorial; hydrogen bond N2-H···O16 2.27 Å | 5.82
3: H17-N1-N2-C3 40°; N1-N2-C3-C4 119°; C4-C5-C6-F7 -61°; C11-C13-N14-O15 146°; N2 on C3 axial; C6 on C5 equatorial; F12 on C11 axial; N14 on C13 equatorial | 7.82
4: H17-N1-N2-C3 -145°; N1-N2-C3-C4 171°; C4-C5-C6-F7 58°; C11-C13-N14-O15 -161°; N2 on C3 axial; C6 on C5 equatorial; F12 on C11 axial; N14 on C13 equatorial | 8.08